**Calculated electron affinities of radicals (isolated molecules, 298.15 K, ±2 kJ/mol)**

radical: anion, electron affinity (kJ/mol)
- CN(C)c1ccnc([O])c1: CN(C)c1ccnc([O-])c1, 252
- COc1ccnc([O])c1: COc1ccnc([O-])c1, 264
- Cc1ccc(-c2ccnc([O])c2)cc1: Cc1ccc(-c2ccnc([O-])c2)cc1, 270
- CP(C)c1ccnc([O])c1: CP(C)c1ccnc([O-])c1, 274
- CSc1ccnc([O])c1: CSc1ccnc([O-])c1, 275
- COC(=O)c1ccnc([O])c1: COC(=O)c1ccnc([O-])c1, 288